## Bond dissociation enthalpies, calculated (isolated molecules, 298.15 K, machine-learned potential, ±0.6 kcal/mol)

### CC(=O)Oc1cccc(Br)c1[N+](=O)[O-]

bond: radicals formed | bond dissociation enthalpy (kcal/mol)
C-N: CC(=O)Oc1[c]c(Br)ccc1 + O=[N+][O-] | 68.1
C-O: acetyl radical (C[C]=O) + [O]c1cccc(Br)c1[N+](=O)[O-] | 77.8
C-Br: CC(=O)Oc1ccc[c]c1[N+](=O)[O-] + bromine atom ([Br]) | 79.2
C-C: methyl radical ([CH3]) + O=[C]Oc1cccc(Br)c1[N+](=O)[O-] | 96.4
C-H: [CH2]C(=O)Oc1cccc(Br)c1[N+](=O)[O-] + hydrogen atom ([H]) | 99.0
C-O: CC([O])=O + O=[N+]([O-])c1[c]cccc1Br | 100.4
C-H: CC(=O)Oc1c[c]cc(Br)c1[N+](=O)[O-] + hydrogen atom ([H]) | 113.6
C-H: CC(=O)Oc1cc[c]c(Br)c1[N+](=O)[O-] + hydrogen atom ([H]) | 114.9
C-H: CC(=O)Oc1[c]ccc(Br)c1[N+](=O)[O-] + hydrogen atom ([H]) | 115.8

### CC(=O)Oc1cccc(C(C)C)c1N

C-O: acetyl radical (C[C]=O) + CC(C)c1cccc([O])c1N | 66.3
C-C: C[CH]c1cccc(OC(C)=O)c1N + methyl radical ([CH3]) | 75.9
N-H: CC(=O)Oc1cccc(C(C)C)c1[NH] + hydrogen atom ([H]) | 89.5
C-H: C[C](C)c1cccc(OC(C)=O)c1N + hydrogen atom ([H]) | 89.9
C-C: methyl radical ([CH3]) + CC(C)c1cccc(O[C]=O)c1N | 92.7
C-H: [CH2]C(=O)Oc1cccc(C(C)C)c1N + hydrogen atom ([H]) | 98.5
C-C: CC(=O)Oc1ccc[c]c1N + isopropyl radical (C[CH]C) | 100.0
C-O: CC([O])=O + CC(C)c1ccc[c]c1N | 100.5
C-H: [CH2]C(C)c1cccc(OC(C)=O)c1N + hydrogen atom ([H]) | 100.6
C-N: CC(=O)Oc1[c]c(C(C)C)ccc1 + amino radical ([NH2]) | 103.3
C-H: CC(=O)Oc1cc[c]c(C(C)C)c1N + hydrogen atom ([H]) | 111.7
C-H: CC(=O)Oc1c[c]cc(C(C)C)c1N + hydrogen atom ([H]) | 113.6
C-H: CC(=O)Oc1[c]ccc(C(C)C)c1N + hydrogen atom ([H]) | 114.5

### CC(=O)Oc1cccc(C(C)C)c1O

C-O: acetyl radical (C[C]=O) + CC(C)c1cccc([O])c1O | 67.7
C-C: C[CH]c1cccc(OC(C)=O)c1O + methyl radical ([CH3]) | 75.8
O-H: CC(=O)Oc1cccc(C(C)C)c1[O] + hydrogen atom ([H]) | 85.3
C-H: C[C](C)c1cccc(OC(C)=O)c1O + hydrogen atom ([H]) | 91.7
C-C: methyl radical ([CH3]) + CC(C)c1cccc(O[C]=O)c1O | 94.0
C-H: [CH2]C(=O)Oc1cccc(C(C)C)c1O + hydrogen atom ([H]) | 98.4
C-O: CC([O])=O + CC(C)c1ccc[c]c1O | 100.9
C-H: [CH2]C(C)c1cccc(OC(C)=O)c1O + hydrogen atom ([H]) | 101.0
C-C: CC(=O)Oc1ccc[c]c1O + isopropyl radical (C[CH]C) | 102.3
C-O: CC(=O)Oc1[c]c(C(C)C)ccc1 + hydroxyl radical ([OH]) | 111.7
C-H: CC(=O)Oc1cc[c]c(C(C)C)c1O + hydrogen atom ([H]) | 112.4
C-H: CC(=O)Oc1c[c]cc(C(C)C)c1O + hydrogen atom ([H]) | 113.5
C-H: CC(=O)Oc1[c]ccc(C(C)C)c1O + hydrogen atom ([H]) | 114.5

### CC(=O)Oc1cccc(C(F)(F)F)c1C#N

C-O: acetyl radical (C[C]=O) + N#Cc1c([O])cccc1C(F)(F)F | 79.4
C-C: methyl radical ([CH3]) + N#Cc1c(O[C]=O)cccc1C(F)(F)F | 96.8
C-H: [CH2]C(=O)Oc1cccc(C(F)(F)F)c1C#N + hydrogen atom ([H]) | 99.0
C-O: CC([O])=O + N#Cc1[c]cccc1C(F)(F)F | 101.6
C-C: CC(=O)Oc1ccc[c]c1C#N + F[C](F)F | 108.3
C-H: CC(=O)Oc1c[c]cc(C(F)(F)F)c1C#N + hydrogen atom ([H]) | 113.9
C-H: CC(=O)Oc1cc[c]c(C(F)(F)F)c1C#N + hydrogen atom ([H]) | 115.3
C-H: CC(=O)Oc1[c]ccc(C(F)(F)F)c1C#N + hydrogen atom ([H]) | 115.7
C-F: CC(=O)Oc1cccc([C](F)F)c1C#N + fluorine atom ([F]) | 117.2
C-C: CC(=O)Oc1[c]c(C(F)(F)F)ccc1 + [C]#N | 131.7